Calculated conformers (isolated molecules, atoms numbered as in the SMILES, hydrogens last, ±0.1 kcal/mol):

**COc1ccc(/C=N\C(=O)CC#N)cc1**

conformer: shape, relative energy (kcal/mol)
- 1: C1-O2-C3-C4 1°; C5-C6-C7-N8 -162°; C7-N8-C9-O10 -97°; N8-C9-C11-C12 -37°, 0.00
- 2: C1-O2-C3-C4 179°; C5-C6-C7-N8 -163°; C7-N8-C9-O10 -96°; N8-C9-C11-C12 -39°, 0.07
- 3: C1-O2-C3-C4 0°; C5-C6-C7-N8 10°; C7-N8-C9-O10 -99°; N8-C9-C11-C12 -159°, 0.79
- 4: C1-O2-C3-C4 -179°; C5-C6-C7-N8 -14°; C7-N8-C9-O10 98°; N8-C9-C11-C12 175°, 1.07

**O=C[C@H](CC1CCC1)C(=O)O**

- 1: O1-C2-C3-C4 5°; C2-C3-C4-C5 73°; C3-C4-C5-C6 66°; C2-C3-C9-O10 121°; C3-C9-O11-H23 179°, 0.00
- 2: O1-C2-C3-C4 -62°; C2-C3-C4-C5 -69°; C3-C4-C5-C6 174°; C2-C3-C9-O10 19°; C3-C9-O11-H23 -178°, 0.21
- 3: O1-C2-C3-C4 -112°; C2-C3-C4-C5 63°; C3-C4-C5-C6 -76°; C2-C3-C9-O10 41°; C3-C9-O11-H23 -178°, 0.33
- 4: O1-C2-C3-C4 -3°; C2-C3-C4-C5 74°; C3-C4-C5-C6 171°; C2-C3-C9-O10 17°; C3-C9-O11-H23 -178°, 0.42
- 5: O1-C2-C3-C4 -10°; C2-C3-C4-C5 174°; C3-C4-C5-C6 74°; C2-C3-C9-O10 -113°; C3-C9-O11-H23 -179°, 0.61

**CC(=O)Nc1cnc(C#N)cn1**

- 1: C1-C2-N4-C5 -178°; C2-N4-C5-C6 -2°, 0.00
- 2: C1-C2-N4-C5 0°; C2-N4-C5-C6 -179°, 3.48
- 3: C1-C2-N4-C5 1°; C2-N4-C5-C6 -1°, 4.90
- 4: C1-C2-N4-C5 -178°; C2-N4-C5-C6 158°, 7.53

**CC(C)[C@H]1N[C@@H]1N**

- 1: C1-C2-C4-N5 78°; N5-C6-N7-H18 -149°, 0.00
- 2: C1-C2-C4-N5 -158°; N5-C6-N7-H18 72°, 0.98
- 3: C1-C2-C4-N5 -165°; N5-C6-N7-H18 -146°, 1.01
- 4: C1-C2-C4-N5 -49°; N5-C6-N7-H18 74°, 1.77
- 5: C1-C2-C4-N5 -42°; N5-C6-N7-H18 73°, 1.88

**N[C@H](NCc1ccccn1)n1nnnc1NC(=O)[C@H]1CCCSC1**

- 1: H25-N1-C2-N3 58°; N1-C2-N3-C4 41°; C2-N3-C4-C5 -95°; N3-C4-C5-C6 -177°; N1-C2-N11-N12 -116°; C17 on C19 equatorial; hydrogen bond N16-H···N10 2.03 Å, 0.00
- 2: H25-N1-C2-N3 -44°; N1-C2-N3-C4 -58°; C2-N3-C4-C5 -90°; N3-C4-C5-C6 -18°; N1-C2-N11-N12 -150°; C17 on C19 equatorial; hydrogen bond N16-H···N1 2.10 Å, 2.56
- 3: H25-N1-C2-N3 -173°; N1-C2-N3-C4 95°; C2-N3-C4-C5 77°; N3-C4-C5-C6 19°; N1-C2-N11-N12 -85°; C17 on C19 equatorial; hydrogen bond N1-H···O18 2.17 Å; hydrogen bond N3-H···O18 2.24 Å, 4.38
- 4: H25-N1-C2-N3 -177°; N1-C2-N3-C4 60°; C2-N3-C4-C5 161°; N3-C4-C5-C6 140°; N1-C2-N11-N12 -105°; C17 on C19 equatorial; hydrogen bond N3-H···N10 2.20 Å; hydrogen bond N16-H···N3 2.16 Å, 5.51

**COc1ccc(C(O)(O)C[Si](C)(C)C)cc1**

- 1: C1-O2-C3-C4 -179°; C5-C6-C7-O8 -49°; C6-C7-O8-H22 172°; C6-C7-O9-H23 64°; C6-C7-C10-Si11 56°, 0.00
- 2: C1-O2-C3-C4 -179°; C5-C6-C7-O8 -16°; C6-C7-O8-H22 -64°; C6-C7-O9-H23 -172°; C6-C7-C10-Si11 -54°, 0.13
- 3: C1-O2-C3-C4 0°; C5-C6-C7-O8 -3°; C6-C7-O8-H22 -178°; C6-C7-O9-H23 51°; C6-C7-C10-Si11 -67°, 0.24